**Computed reaction thermochemistry (gas phase, 298.15 K, ±0.8 kcal/mol)**

reaction: heat of reaction (kcal/mol)
CC(=O)Nc1ncccc1C(F)(F)F + methane (C) -> ethane (CC) + O=CNc1ncccc1C(F)(F)F: 6.7
CC(=O)Nc1ncccc1C(F)(F)F + nitric acid (O[N+](=O)[O-]) -> CC(=O)Nc1ncc([N+](=O)[O-])cc1C(F)(F)F + water (O): -27.1
CC(=O)Nc1ncccc1C(F)(F)F + water (O) -> acetic acid (CC(=O)O) + Nc1ncccc1C(F)(F)F: -4.4
CC(=O)Nc1ncccc1C(F)(F)F + nitric acid (O[N+](=O)[O-]) -> CC(=O)Nc1nc([N+](=O)[O-])ccc1C(F)(F)F + water (O): -27.6
CC(=O)Nc1ncccc1C(F)(F)F + chlorine (ClCl) -> CC(=O)Nc1nccc(Cl)c1C(F)(F)F + hydrogen chloride (Cl): -22.5
CC(=O)Nc1ncccc1C(F)(F)F + chlorine (ClCl) -> O=C(CCl)Nc1ncccc1C(F)(F)F + hydrogen chloride (Cl): -23.9
CC(=O)Nc1ncccc1C(F)(F)F + chlorine (ClCl) -> CC(=O)Nc1ncc(Cl)cc1C(F)(F)F + hydrogen chloride (Cl): -26.8
CC(=O)Nc1ncccc1OC(C)=O + chlorine (ClCl) -> CC(=O)Oc1cccnc1NC(=O)CCl + hydrogen chloride (Cl): -26.0
CC(=O)Nc1ncccc1OC(C)=O + nitric acid (O[N+](=O)[O-]) -> CC(=O)Nc1nc([N+](=O)[O-])ccc1OC(C)=O + water (O): -29.0
CC(=O)Nc1ncccc1OC(C)=O + nitric acid (O[N+](=O)[O-]) -> CC(=O)Nc1nccc([N+](=O)[O-])c1OC(C)=O + water (O): -23.9
CC(=O)Nc1ncccc1OC(C)=O + chlorine (ClCl) -> CC(=O)Nc1ncccc1OC(=O)CCl + hydrogen chloride (Cl): -23.9
CC(=O)Nc1ncccc1OC(C)=O + water (O) -> CC(=O)Nc1ncccc1O + acetic acid (CC(=O)O): -8.5
CC(=O)Nc1ncccc1OC(C)=O + water (O) -> acetic acid (CC(=O)O) + CC(=O)Oc1cccnc1N: -2.2
CC(=O)Nc1ncccc1OC(C)=O + chlorine (ClCl) -> CC(=O)Nc1nccc(Cl)c1OC(C)=O + hydrogen chloride (Cl): -28.1
CC(=O)Nc1ncccc1OC(C)=O + methane (C) -> ethane (CC) + CC(=O)Nc1ncccc1OC=O: 10.8
CC(=O)Oc1cccnc1C(=O)O + water (O) -> acetic acid (CC(=O)O) + O=C(O)c1ncccc1O: -10.4
CC(=O)Oc1cccnc1C(=O)O + chlorine (ClCl) -> O=C(CCl)Oc1cccnc1C(=O)O + hydrogen chloride (Cl): -22.4
CC(=O)Oc1cccnc1C(=O)O + methane (C) -> CC(=O)Oc1cccnc1C + formic acid (O=CO): 7.4
CC(=O)Oc1cccnc1C(=O)O + methylamine (CN) -> CNC(=O)c1ncccc1OC(C)=O + water (O): -9.4
CC(=O)Oc1cccnc1C(=O)O + chlorine (ClCl) -> CC(=O)Oc1cc(Cl)cnc1C(=O)O + hydrogen chloride (Cl): -27.4
CC(=O)Oc1cccnc1C(=O)O + chlorine (ClCl) -> CC(=O)Oc1ccc(Cl)nc1C(=O)O + hydrogen chloride (Cl): -29.0
CC(=O)Oc1cccnc1C(=O)O + methane (C) -> ethane (CC) + O=COc1cccnc1C(=O)O: 11.8
CC(=O)Oc1cccnc1C(=O)O + nitric acid (O[N+](=O)[O-]) -> CC(=O)Oc1cc([N+](=O)[O-])cnc1C(=O)O + water (O): -25.3
CC(=O)Oc1cccnc1CC(=O)O + water (O) -> acetic acid (CC(=O)O) + O=C(O)Cc1ncccc1O: -4.4
CC(=O)Oc1cccnc1CC(=O)O + methane (C) -> acetic acid (CC(=O)O) + CC(=O)Oc1cccnc1C: 1.8
CC(=O)Oc1cccnc1CC(=O)O + chlorine (ClCl) -> CC(=O)Oc1cccnc1C(Cl)C(=O)O + hydrogen chloride (Cl): -23.7
CC(=O)Oc1cccnc1CC(=O)O + chlorine (ClCl) -> CC(=O)Oc1cc(Cl)cnc1CC(=O)O + hydrogen chloride (Cl): -27.7
CC(=O)Oc1cccnc1CC(=O)O + methylamine (CN) -> CNC(=O)Cc1ncccc1OC(C)=O + water (O): -9.9
CC(=O)Oc1cccnc1CC(=O)O + chlorine (ClCl) -> CC(=O)Oc1c(Cl)ccnc1CC(=O)O + hydrogen chloride (Cl): -28.0
CC(=O)Oc1cccnc1CC(=O)O + methanol (CO) -> COC(=O)Cc1ncccc1OC(C)=O + water (O): -4.8
CC(=O)Oc1cccnc1CC(=O)O -> CC(=O)Oc1cccnc1C + carbon dioxide (O=C=O): -7.3
CC(=O)Oc1cccnc1F + nitric acid (O[N+](=O)[O-]) -> CC(=O)Oc1ccc([N+](=O)[O-])nc1F + water (O): -26.8
CC(=O)Oc1cccnc1F + water (O) -> acetic acid (CC(=O)O) + Oc1cccnc1F: -4.1
CC(=O)Oc1cccnc1F + nitric acid (O[N+](=O)[O-]) -> CC(=O)Oc1c([N+](=O)[O-])ccnc1F + water (O): -22.9
CC(=O)Oc1cccnc1F + chlorine (ClCl) -> O=C(CCl)Oc1cccnc1F + hydrogen chloride (Cl): -22.2
CC(=O)Oc1cccnc1F + chlorine (ClCl) -> CC(=O)Oc1cc(Cl)cnc1F + hydrogen chloride (Cl): -27.1
CC(=O)Oc1cccnc1F + chlorine (ClCl) -> CC(=O)Oc1ccc(Cl)nc1F + hydrogen chloride (Cl): -29.1
CC(=O)Oc1cccnc1F + methane (C) -> ethane (CC) + O=COc1cccnc1F: 10.8
CC(=O)Oc1cccnc1N=[N+]=[N-] + chlorine (ClCl) -> CC(=O)Oc1c(Cl)ccnc1N=[N+]=[N-] + hydrogen chloride (Cl): -27.6
CC(=O)Oc1cccnc1N=[N+]=[N-] + water (O) -> acetic acid (CC(=O)O) + [N-]=[N+]=Nc1ncccc1O: -4.6
CC(=O)Oc1cccnc1N=[N+]=[N-] + nitric acid (O[N+](=O)[O-]) -> CC(=O)Oc1cc([N+](=O)[O-])cnc1N=[N+]=[N-] + water (O): -27.7
CC(=O)Oc1cccnc1N=[N+]=[N-] + methane (C) -> ethane (CC) + [N-]=[N+]=Nc1ncccc1OC=O: 10.8
CC(=O)Oc1cccnc1N=[N+]=[N-] + hydrogen ([H][H]) -> CC(=O)Oc1cccnc1N + nitrogen (N#N): -80.8
CC(=O)Oc1cccnc1N=[N+]=[N-] + acetylene (C#C) -> CC(=O)Oc1cccnc1-n1ccnn1: -61.4
CC(=O)Oc1cccnc1N=[N+]=[N-] + chlorine (ClCl) -> CC(=O)Oc1ccc(Cl)nc1N=[N+]=[N-] + hydrogen chloride (Cl): -29.6
CC(=O)Oc1cccnc1N=[N+]=[N-] + chlorine (ClCl) -> [N-]=[N+]=Nc1ncccc1OC(=O)CCl + hydrogen chloride (Cl): -22.5
CC(=O)Oc1cccnc1ON=O + chlorine (ClCl) -> CC(=O)Oc1ccc(Cl)nc1ON=O + hydrogen chloride (Cl): -28.8
CC(=O)Oc1cccnc1ON=O + chlorine (ClCl) -> O=NOc1ncccc1OC(=O)CCl + hydrogen chloride (Cl): -21.5
CC(=O)Oc1cccnc1ON=O + methane (C) -> ethane (CC) + O=COc1cccnc1ON=O: 11.5
CC(=O)Oc1cccnc1ON=O + nitric acid (O[N+](=O)[O-]) -> CC(=O)Oc1c([N+](=O)[O-])ccnc1ON=O + water (O): -22.6
CC(=O)Oc1cccnc1ON=O + water (O) -> CC(=O)Oc1cccnc1O + O=NO: -2.9
CC(=O)Oc1cccnc1ON=O + chlorine (ClCl) -> CC(=O)Oc1c(Cl)ccnc1ON=O + hydrogen chloride (Cl): -27.4
CC(=O)Oc1cccnc1ON=O + nitric acid (O[N+](=O)[O-]) -> CC(=O)Oc1cc([N+](=O)[O-])cnc1ON=O + water (O): -26.9
CC(=O)Oc1cccnc1ON=O + water (O) -> acetic acid (CC(=O)O) + O=NOc1ncccc1O: -3.8
CC(=O)Oc1cccnc1OO + nitric acid (O[N+](=O)[O-]) -> CC(=O)Oc1ccc([N+](=O)[O-])nc1OO + water (O): -27.1
CC(=O)Oc1cccnc1OO + water (O) -> acetic acid (CC(=O)O) + OOc1ncccc1O: -4.1
CC(=O)Oc1cccnc1OO + chlorine (ClCl) -> CC(=O)Oc1c(Cl)ccnc1OO + hydrogen chloride (Cl): -27.4
CC(=O)Oc1cccnc1OO + nitric acid (O[N+](=O)[O-]) -> CC(=O)Oc1c([N+](=O)[O-])ccnc1OO + water (O): -22.8
CC(=O)Oc1cccnc1OO + methane (C) -> ethane (CC) + O=COc1cccnc1OO: 10.9
CC(=O)Oc1cccnc1OO + hydrogen ([H][H]) -> CC(=O)Oc1cccnc1O + water (O): -80.7
CC(=O)Oc1cccnc1OO + chlorine (ClCl) -> CC(=O)Oc1ccc(Cl)nc1OO + hydrogen chloride (Cl): -29.0
CC(=O)Oc1cccnc1OO + dimethyl sulfide (CSC) -> CC(=O)Oc1cccnc1O + dimethyl sulfoxide (CS(C)=O): -50.2
CC(=O)Oc1cccnc1P(C)(C)=O + chlorine (ClCl) -> CC(=O)Oc1c(Cl)ccnc1P(C)(C)=O + hydrogen chloride (Cl): -27.4
CC(=O)Oc1cccnc1P(C)(C)=O + chlorine (ClCl) -> CC(=O)Oc1cccnc1P(C)(=O)CCl + hydrogen chloride (Cl): -23.5
CC(=O)Oc1cccnc1P(C)(C)=O + chlorine (ClCl) -> CP(C)(=O)c1ncccc1OC(=O)CCl + hydrogen chloride (Cl): -23.5
CC(=O)Oc1cccnc1P(C)(C)=O + water (O) -> acetic acid (CC(=O)O) + CP(C)(=O)c1ncccc1O: -8.8
CC(=O)Oc1cccnc1P(C)(C)=O + chlorine (ClCl) -> CC(=O)Oc1ccc(Cl)nc1P(C)(C)=O + hydrogen chloride (Cl): -30.1
CC(=O)Oc1cccnc1P(C)(C)=O + nitric acid (O[N+](=O)[O-]) -> CC(=O)Oc1ccc([N+](=O)[O-])nc1P(C)(C)=O + water (O): -28.4
CC(=O)Oc1cccnc1P(C)(C)=O + methane (C) -> ethane (CC) + CP(C)(=O)c1ncccc1OC=O: 12.1
CC(=O)Oc1cccnc1P(C)(C)=O + nitric acid (O[N+](=O)[O-]) -> CC(=O)Oc1c([N+](=O)[O-])ccnc1P(C)(C)=O + water (O): -22.5
CC(=O)Oc1cccnc1[N+](=O)[O-] + chlorine (ClCl) -> CC(=O)Oc1ccc(Cl)nc1[N+](=O)[O-] + hydrogen chloride (Cl): -28.7
CC(=O)Oc1cccnc1[N+](=O)[O-] + 3 hydrogen ([H][H]) -> CC(=O)Oc1cccnc1N + 2 water (O): -121.0
CC(=O)Oc1cccnc1[N+](=O)[O-] + chlorine (ClCl) -> CC(=O)Oc1cc(Cl)cnc1[N+](=O)[O-] + hydrogen chloride (Cl): -27.0
CC(=O)Oc1cccnc1[N+](=O)[O-] + nitric acid (O[N+](=O)[O-]) -> CC(=O)Oc1cc([N+](=O)[O-])cnc1[N+](=O)[O-] + water (O): -25.1
CC(=O)Oc1cccnc1[N+](=O)[O-] + water (O) -> acetic acid (CC(=O)O) + O=[N+]([O-])c1ncccc1O: -9.2
CC(=O)Oc1cccnc1[N+](=O)[O-] + methane (C) -> ethane (CC) + O=COc1cccnc1[N+](=O)[O-]: 11.7
CC(=O)Oc1cccnc1[N+](=O)[O-] + chlorine (ClCl) -> O=C(CCl)Oc1cccnc1[N+](=O)[O-] + hydrogen chloride (Cl): -22.1
CC(=O)Oc1cccnc1[N+](=O)[O-] + nitric acid (O[N+](=O)[O-]) -> CC(=O)Oc1c([N+](=O)[O-])ccnc1[N+](=O)[O-] + water (O): -21.6
CC(=O)Oc1ncccc1-c1ccccc1 + chlorine (ClCl) -> CC(=O)Oc1nc(Cl)ccc1-c1ccccc1 + hydrogen chloride (Cl): -30.1
CC(=O)Oc1ncccc1-c1ccccc1 + chlorine (ClCl) -> CC(=O)Oc1ncc(Cl)cc1-c1ccccc1 + hydrogen chloride (Cl): -28.0
CC(=O)Oc1ncccc1-c1ccccc1 + water (O) -> acetic acid (CC(=O)O) + Oc1ncccc1-c1ccccc1: -5.8
CC(=O)Oc1ncccc1-c1ccccc1 + methane (C) -> ethane (CC) + O=COc1ncccc1-c1ccccc1: 10.9
CC(=O)Oc1ncccc1-c1ccccc1 + chlorine (ClCl) -> O=C(CCl)Oc1ncccc1-c1ccccc1 + hydrogen chloride (Cl): -22.9
CC(=O)Oc1ncccc1-c1ccccc1 + nitric acid (O[N+](=O)[O-]) -> CC(=O)Oc1ncccc1-c1ccccc1[N+](=O)[O-] + water (O): -27.9
CC(=O)Oc1ncccc1-c1ccccc1 + nitric acid (O[N+](=O)[O-]) -> CC(=O)Oc1nccc([N+](=O)[O-])c1-c1ccccc1 + water (O): -23.9
CC(=O)Oc1ncccc1Br + nitric acid (O[N+](=O)[O-]) -> CC(=O)Oc1nccc([N+](=O)[O-])c1Br + water (O): -21.1
CC(=O)Oc1ncccc1Br + chlorine (ClCl) -> CC(=O)Oc1nc(Cl)ccc1Br + hydrogen chloride (Cl): -29.5
CC(=O)Oc1ncccc1Br + chlorine (ClCl) -> O=C(CCl)Oc1ncccc1Br + hydrogen chloride (Cl): -22.5
CC(=O)Oc1ncccc1Br + chlorine (ClCl) -> CC(=O)Oc1ncc(Cl)cc1Br + hydrogen chloride (Cl): -27.3
CC(=O)Oc1ncccc1Br + hydrogen chloride (Cl) -> CC(=O)Oc1ncccc1Cl + hydrogen bromide (Br): 1.3
CC(=O)Oc1ncccc1Br + methane (C) -> ethane (CC) + O=COc1ncccc1Br: 10.9
CC(=O)Oc1ncccc1Br + water (O) -> acetic acid (CC(=O)O) + Oc1ncccc1Br: -6.6
CC(=O)Oc1ncccc1Br + nitric acid (O[N+](=O)[O-]) -> CC(=O)Oc1nc([N+](=O)[O-])ccc1Br + water (O): -27.0